Vibrations, calculated (gas phase, harmonic)

CN[C@]1(S)CNc2ncccc2[C@@]1(OC(=O)O)[N+](=O)[O-], C10H12N4O5S

Vibrational wavenumbers, cm⁻¹: 41, 61, 73, 90, 100, 124, 134, 141, 168, 194, 201, 204, 240, 257, 263, 273, 316, 340, 350, 363, 372, 408, 437, 479, 505, 526, 550, 554, 570, 607, 650, 659, 696, 713, 738, 763, 787, 792, 813, 821, 872, 878, 947, 972, 985, 988, 998, 1061, 1074, 1081, 1101, 1123, 1150, 1159, 1163, 1209, 1221, 1234, 1260, 1282, 1286, 1301, 1344, 1370, 1384, 1425, 1451, 1466, 1493, 1499, 1512, 1520, 1539, 1556, 1626, 1631, 1646, 1831, 2700, 3018, 3021, 3092, 3127, 3137, 3176, 3219, 3253, 3569, 3632, 3812
Zero-point energy: 621 kJ/mol
Entropy at 298.15 K (vibrations below 60 cm^-1 counted as 60): 572.2 J/(mol K)
Rotational constants (GHz): 0.412, 0.355, 0.271

CN[C@]1(S)Cc2c(SCNN)nnnc21, C7H12N6S2

Vibrational wavenumbers, cm⁻¹: 24, 52, 65, 95, 100, 132, 160, 171, 190, 197, 218, 226, 264, 292, 310, 341, 370, 394, 428, 489, 497, 524, 567, 603, 637, 680, 728, 747, 792, 799, 828, 882, 888, 906, 934, 971, 1007, 1030, 1057, 1091, 1110, 1132, 1156, 1183, 1210, 1217, 1236, 1249, 1269, 1288, 1311, 1323, 1400, 1444, 1456, 1459, 1480, 1499, 1516, 1531, 1586, 1612, 1671, 2693, 3018, 3079, 3093, 3094, 3138, 3144, 3168, 3458, 3505, 3537, 3589
Zero-point energy: 542 kJ/mol
Entropy at 298.15 K (vibrations below 60 cm^-1 counted as 60): 530.1 J/(mol K)
Rotational constants (GHz): 1.096, 0.238, 0.230

CN[C@]1(SC)C[C@H]1/C=N\c1nc(CCO)cs1, C11H17N3OS2

Vibrational wavenumbers, cm⁻¹: 10, 24, 40, 58, 69, 87, 117, 133, 154, 158, 175, 198, 210, 228, 244, 279, 315, 324, 340, 393, 412, 463, 483, 491, 561, 568, 578, 608, 637, 672, 699, 738, 747, 764, 800, 846, 858, 884, 899, 919, 927, 966, 978, 987, 996, 1010, 1048, 1075, 1077, 1101, 1122, 1148, 1154, 1190, 1195, 1204, 1213, 1228, 1232, 1275, 1353, 1355, 1361, 1362, 1394, 1421, 1456, 1464, 1470, 1474, 1475, 1482, 1491, 1497, 1499, 1517, 1530, 1565, 1672, 3004, 3012, 3037, 3039, 3092, 3092, 3097, 3121, 3127, 3133, 3144, 3146, 3220, 3246, 3254, 3531, 3700
Zero-point energy: 725 kJ/mol
Entropy at 298.15 K (vibrations below 60 cm^-1 counted as 60): 584.2 J/(mol K)
Rotational constants (GHz): 0.591, 0.215, 0.175

CN[C@]1(SC)CCCC[C@]1(C)CN, C10H22N2S

Vibrational wavenumbers, cm⁻¹: 74, 104, 120, 147, 170, 178, 183, 206, 222, 239, 255, 279, 307, 316, 328, 344, 364, 380, 384, 413, 462, 481, 543, 570, 624, 733, 749, 756, 797, 841, 848, 873, 914, 931, 945, 971, 977, 981, 1016, 1035, 1062, 1073, 1092, 1099, 1112, 1150, 1169, 1175, 1187, 1232, 1237, 1260, 1285, 1298, 1319, 1344, 1353, 1376, 1380, 1393, 1394, 1400, 1423, 1456, 1474, 1481, 1485, 1490, 1494, 1496, 1501, 1507, 1512, 1519, 1528, 1542, 1663, 2998, 3023, 3029, 3031, 3039, 3043, 3045, 3045, 3075, 3082, 3089, 3096, 3099, 3104, 3111, 3121, 3126, 3130, 3139, 3513, 3556, 3594
Zero-point energy: 838 kJ/mol
Entropy at 298.15 K (vibrations below 60 cm^-1 counted as 60): 494.3 J/(mol K)
Rotational constants (GHz): 0.916, 0.599, 0.546